Proton affinities (calculated, isolated molecules, 298.15 K, ±0.6 kcal/mol)

CN(C)c1ccc(-c2ccccc2)o1

ion formed,atom,proton affinity (kcal/mol)
C[NH+](C)c1ccc(-c2ccccc2)o1,N,218.8

CC(N)(C#N)c1ccc(Cl)cc1

ion formed,atom,proton affinity (kcal/mol)
CC([NH3+])(C#N)c1ccc(Cl)cc1,N,205.3
CC(N)(C#[NH+])c1ccc(Cl)cc1,N,191.4

O=C(Nc1cccnc1[N+](=O)[O-])C12CCCNCC1CCC2

ion formed,atom,proton affinity (kcal/mol)
O=C(Nc1cccnc1[N+](=O)[O-])C12CCC[NH2+]CC1CCC2,N,236.0
O=C(Nc1ccc[nH+]c1[N+](=O)[O-])C12CCCNCC1CCC2,N,219.3

CN(CCO)C(=O)CCl

ion formed,atom,proton affinity (kcal/mol)
CN(CCO)C(=[OH+])CCl,O,218.9

CS(=O)(=O)C1CCN(C(=O)O)C1

ion formed,atom,proton affinity (kcal/mol)
CS(=O)(=O)C1CCN(C(O)=[OH+])C1,O,209.0
CS(=O)(=[OH+])C1CCN(C(=O)O)C1,O,194.3

COS(=O)(=O)c1cccc(B(O)O)c1

ion formed,atom,proton affinity (kcal/mol)
COS(=O)(=[OH+])c1cccc(B(O)O)c1,O,193.5
C[OH+]S(=O)(=O)c1cccc(B(O)O)c1,O,183.8
COS(=O)(=O)c1cccc(B(O)[OH2+])c1,O,176.7